## Reaction energies, computed (gas phase, 298.15 K, ±3 kJ/mol)

| reaction | type | heat of reaction (kJ/mol) | Gibbs energy of reaction (kJ/mol) |
| --- | --- | --- | --- |
| CN(Cc1ccco1)N=O + ClCl ⇌ O=NN(CCl)Cc1ccco1 + Cl | chlorination of a saturated carbon | -119.4 | -116.4 |
| CN(Cc1cccs1)N=O + O[N+](=O)[O-] ⇌ CN(Cc1cc([N+](=O)[O-])cs1)N=O + O | nitration of the aromatic ring with nitric acid | -120.6 | -112.6 |
| COc1ccc(CN(C)N=O)cc1 + ClCl ⇌ COc1ccc(C(Cl)N(C)N=O)cc1 + Cl | chlorination of a saturated carbon | -121.5 | -117.9 |
| Cc1ccc(CN(C)N=O)cc1 + ClCl ⇌ Cc1ccc(CN(CCl)N=O)cc1 + Cl | chlorination of a saturated carbon | -119.0 | -114.4 |
| C#CCCN(C)C=O + [H][H] ⇌ C=CCCN(C)C=O | hydrogenation of the C#C bond to C=C | -167.6 | -131.2 |
| C#CCCN(C=O)Cc1ccco1 + OO ⇌ C#CCCN(Cc1ccco1)C(=O)O + O | oxidation of the C(=O)-H group with hydrogen peroxide | -344.5 | -338.3 |
| C#CCN(C=O)CC(=O)O + CN ⇌ C#CCN(C=O)CC(=O)NC + O | condensation of the acid with methylamine | -36.6 | -32.9 |
| C=C(C)CN(C=O)CN + [H][H] ⇌ CC(C)CN(C=O)CN | hydrogenation of the C=C bond | -119.4 | -82.6 |
| C=C(C)CN(C=O)CP(C)C + Br ⇌ CP(C)CN(C=O)CC(C)(C)Br | addition of hydrogen bromide to the C=C bond | -76.9 | -26.6 |
| C=CCCN(C)C=O + ClCl ⇌ C=CCC(Cl)N(C)C=O + Cl | chlorination of a saturated carbon | -131.7 | -129.0 |
| C=CCCN(C=O)CCC + Br ⇌ CCCN(C=O)CCCCBr | addition of hydrogen bromide to the C=C bond | -71.9 | -23.2 |
| C=CCN(C)C=O + O ⇌ CC(O)CN(C)C=O | addition of water to the C=C bond | -59.6 | -9.2 |